Bonds broken and formed, computed (gas phase, 298.15 K, bond dissociation enthalpies in kcal/mol, ±0.5 kcal/mol):

C=NC(=O)CC(F)(F)F + methane, C → C=NC(=O)CC + fluoroform, FC(F)F; broken C-C in C=NC(=O)CC(F)(F)F 91.8, C-H in methane, C 104.7; formed C-C in C=NC(=O)CC 84.0, C-H in fluoroform, FC(F)F 106.6; ΔH 196.5 - 190.6 = 5.9 kcal/mol